# Conformers of CC(=O)O[C@@H]1CN(N)CCO1 (computed, gas phase, atoms numbered as in the SMILES, hydrogens last, from a machine-learned potential, ±0.4 kJ/mol)

| conformer | shape | ΔE (kJ/mol) |
| --- | --- | --- |
| 1 | C1-C2-O4-C5 -176°; C2-O4-C5-C6 -157°; C6-N7-N8-H18 161°; O4 on C5 equatorial; N8 on N7 equatorial | 0.00 |
| 2 | C1-C2-O4-C5 -176°; C2-O4-C5-C6 -157°; C6-N7-N8-H18 -39°; O4 on C5 equatorial; N8 on N7 equatorial | 0.20 |
| 3 | C1-C2-O4-C5 -176°; C2-O4-C5-C6 -85°; C6-N7-N8-H18 -39°; O4 on C5 equatorial; N8 on N7 equatorial | 3.59 |
| 4 | C1-C2-O4-C5 -178°; C2-O4-C5-C6 -88°; C6-N7-N8-H18 161°; O4 on C5 equatorial; N8 on N7 equatorial | 4.91 |
| 5 | C1-C2-O4-C5 -175°; C2-O4-C5-C6 -158°; C6-N7-N8-H18 67°; O4 on C5 equatorial; N8 on N7 equatorial | 10.63 |